Conformers, calculated (isolated molecules, atoms numbered as in the SMILES, hydrogens last, from a machine-learned potential, ±0.004 eV):

**C=C[C@@H](OC#N)S(C)(=O)=O**

{"conformer": "1", "shape": "C1-C2-C3-O4 2°; C2-C3-O4-C5 -146°; C2-C3-S7-C8 -61°", "delta_e_ev": 0.000}
{"conformer": "2", "shape": "C1-C2-C3-O4 134°; C2-C3-O4-C5 -147°; C2-C3-S7-C8 -171°", "delta_e_ev": 0.010}
{"conformer": "3", "shape": "C1-C2-C3-O4 4°; C2-C3-O4-C5 66°; C2-C3-S7-C8 -52°", "delta_e_ev": 0.016}
{"conformer": "4", "shape": "C1-C2-C3-O4 139°; C2-C3-O4-C5 56°; C2-C3-S7-C8 -45°", "delta_e_ev": 0.022}
{"conformer": "5", "shape": "C1-C2-C3-O4 124°; C2-C3-O4-C5 33°; C2-C3-S7-C8 -175°", "delta_e_ev": 0.031}

**O=C(O)C[C@@H]1C=CCC[C@@H]1[C@@H]1CO1**

{"conformer": "1", "shape": "O1-C2-O3-H14 2°; O1-C2-C4-C5 22°; C2-C4-C5-C6 -174°; C9-C10-C11-C12 135°", "delta_e_ev": 0.000}
{"conformer": "2", "shape": "O1-C2-O3-H14 0°; O1-C2-C4-C5 -124°; C2-C4-C5-C6 -175°; C9-C10-C11-C12 132°", "delta_e_ev": 0.015}
{"conformer": "3", "shape": "O1-C2-O3-H14 1°; O1-C2-C4-C5 30°; C2-C4-C5-C6 -155°; C9-C10-C11-C12 148°", "delta_e_ev": 0.030}
{"conformer": "4", "shape": "O1-C2-O3-H14 -1°; O1-C2-C4-C5 -11°; C2-C4-C5-C6 -69°; C9-C10-C11-C12 135°", "delta_e_ev": 0.030}
{"conformer": "5", "shape": "O1-C2-O3-H14 -1°; O1-C2-C4-C5 -21°; C2-C4-C5-C6 -62°; C9-C10-C11-C12 151°", "delta_e_ev": 0.043}

**O=C(O)C[C@@H]1C=CCC[C@@H]1[C@H]1CO1**

{"conformer": "1", "shape": "O1-C2-O3-H14 -1°; O1-C2-C4-C5 15°; C2-C4-C5-C6 -172°; C9-C10-C11-C12 88°", "delta_e_ev": 0.000}
{"conformer": "2", "shape": "O1-C2-O3-H14 -176°; O1-C2-C4-C5 88°; C2-C4-C5-C6 -167°; C9-C10-C11-C12 90°; hydrogen bond O3-H···O13 1.79 Å", "delta_e_ev": 0.010}
{"conformer": "3", "shape": "O1-C2-O3-H14 -1°; O1-C2-C4-C5 -13°; C2-C4-C5-C6 -69°; C9-C10-C11-C12 84°", "delta_e_ev": 0.031}
{"conformer": "4", "shape": "O1-C2-O3-H14 2°; O1-C2-C4-C5 28°; C2-C4-C5-C6 -157°; C9-C10-C11-C12 -28°", "delta_e_ev": 0.045}
{"conformer": "5", "shape": "O1-C2-O3-H14 -1°; O1-C2-C4-C5 -17°; C2-C4-C5-C6 -61°; C9-C10-C11-C12 105°", "delta_e_ev": 0.053}

**O=C(O)C[C@@H]1C=CCC[C@H]1[C@@H]1CO1**

{"conformer": "1", "shape": "O1-C2-O3-H14 -1°; O1-C2-C4-C5 -17°; C2-C4-C5-C6 -68°; C9-C10-C11-C12 -88°", "delta_e_ev": 0.000}
{"conformer": "2", "shape": "O1-C2-O3-H14 0°; O1-C2-C4-C5 118°; C2-C4-C5-C6 -61°; C9-C10-C11-C12 -88°", "delta_e_ev": 0.036}
{"conformer": "3", "shape": "O1-C2-O3-H14 1°; O1-C2-C4-C5 14°; C2-C4-C5-C6 60°; C9-C10-C11-C12 -91°", "delta_e_ev": 0.041}
{"conformer": "4", "shape": "O1-C2-O3-H14 2°; O1-C2-C4-C5 -106°; C2-C4-C5-C6 -173°; C9-C10-C11-C12 -92°", "delta_e_ev": 0.064}
{"conformer": "5", "shape": "O1-C2-O3-H14 -1°; O1-C2-C4-C5 101°; C2-C4-C5-C6 -72°; C9-C10-C11-C12 131°", "delta_e_ev": 0.100}

**O=C(O)C[C@@H]1C=CCC[C@H]1[C@H]1CO1**

{"conformer": "1", "shape": "O1-C2-O3-H14 2°; O1-C2-C4-C5 33°; C2-C4-C5-C6 -159°; C9-C10-C11-C12 -138°", "delta_e_ev": 0.000}
{"conformer": "2", "shape": "O1-C2-O3-H14 1°; O1-C2-C4-C5 13°; C2-C4-C5-C6 -166°; C9-C10-C11-C12 -140°", "delta_e_ev": 0.005}
{"conformer": "3", "shape": "O1-C2-O3-H14 -1°; O1-C2-C4-C5 -16°; C2-C4-C5-C6 -67°; C9-C10-C11-C12 -138°", "delta_e_ev": 0.013}
{"conformer": "4", "shape": "O1-C2-O3-H14 -1°; O1-C2-C4-C5 83°; C2-C4-C5-C6 61°; C9-C10-C11-C12 -138°", "delta_e_ev": 0.019}
{"conformer": "5", "shape": "O1-C2-O3-H14 0°; O1-C2-C4-C5 -134°; C2-C4-C5-C6 -165°; C9-C10-C11-C12 -137°", "delta_e_ev": 0.020}

**NN[C@@](Cl)(O[C@@]1(CCO)CCCCCSC1)c1nccc(N)n1**

{"conformer": "1", "shape": "H24-N1-N2-C3 -40°; N1-N2-C3-Cl4 54°; N2-C3-O5-C6 58°; C3-O5-C6-C7 -92°; O5-C6-C7-C8 -47°; hydrogen bond N1-H···N18 2.23 Å", "delta_e_ev": 0.000}
{"conformer": "2", "shape": "H24-N1-N2-C3 -42°; N1-N2-C3-Cl4 54°; N2-C3-O5-C6 56°; C3-O5-C6-C7 -87°; O5-C6-C7-C8 -41°; hydrogen bond N1-H···N18 2.22 Å; hydrogen bond N2-H···O9 2.01 Å", "delta_e_ev": 0.066}
{"conformer": "3", "shape": "H24-N1-N2-C3 -41°; N1-N2-C3-Cl4 158°; N2-C3-O5-C6 -41°; C3-O5-C6-C7 80°; O5-C6-C7-C8 52°; hydrogen bond N1-H···O9 2.30 Å", "delta_e_ev": 0.074}
{"conformer": "4", "shape": "H24-N1-N2-C3 -48°; N1-N2-C3-Cl4 174°; N2-C3-O5-C6 -71°; C3-O5-C6-C7 -96°; O5-C6-C7-C8 172°", "delta_e_ev": 0.126}
{"conformer": "5", "shape": "H24-N1-N2-C3 -34°; N1-N2-C3-Cl4 -70°; N2-C3-O5-C6 -176°; C3-O5-C6-C7 87°; O5-C6-C7-C8 46°", "delta_e_ev": 0.186}